**Geometry and vibrations, computed (gas phase, Å, at the energy minimum)**

**CC(=O)O[C@H](O)C(=O)Cc1ccc(F)cc1, C11H11FO4**

Harmonic vibrations (cm^-1): 16, 28, 51, 61, 80, 92, 122, 154, 168, 222, 302, 324, 345, 376, 390, 421, 424, 440, 489, 509, 537, 555, 619, 645, 667, 729, 746, 759, 829, 834, 851, 868, 913, 950, 959, 980, 1019, 1036, 1051, 1073, 1103, 1126, 1178, 1180, 1222, 1232, 1268, 1276, 1303, 1318, 1327, 1342, 1401, 1418, 1450, 1465, 1476, 1479, 1487, 1552, 1644, 1659, 1781, 1805, 3066, 3076, 3087, 3135, 3141, 3182, 3183, 3186, 3217, 3218, 3713
Zero-point energy: 129.1 kcal/mol
Entropy at 298.15 K (vibrations below 60 cm^-1 counted as 60): 523.8 J/(mol K)
Rotational constants (GHz): 1.029, 0.285, 0.256

27
C11H11FO4
C 2.911 -0.391 2.696
C 2.087 0.578 1.907
O 1.615 1.604 2.321
O 1.916 0.153 0.635
C 1.344 1.116 -0.266
O 2.224 2.129 -0.544
C 0.007 1.675 0.249
O -0.202 2.860 0.147
C -1.024 0.689 0.744
C -1.449 -0.235 -0.371
C -2.321 0.223 -1.360
C -2.698 -0.597 -2.416
C -2.186 -1.881 -2.469
F -2.547 -2.681 -3.484
C -1.316 -2.369 -1.511
C -0.951 -1.533 -0.461
H 2.904 -0.106 3.741
H 3.930 -0.378 2.314
H 2.525 -1.400 2.570
H 1.160 0.521 -1.160
H 1.831 2.939 -0.186
H -0.602 0.113 1.567
H -1.865 1.267 1.121
H -2.709 1.232 -1.303
H -3.376 -0.258 -3.185
H -0.941 -3.378 -1.592
H -0.267 -1.896 0.294

**CC(C)NC(=S)NC(C)(C)C, C8H18N2S**

Harmonic vibrations (cm^-1): 12, 49, 62, 105, 111, 178, 198, 220, 237, 263, 277, 287, 302, 350, 365, 390, 414, 421, 443, 462, 510, 514, 606, 648, 771, 783, 894, 932, 935, 945, 962, 964, 970, 1013, 1057, 1068, 1162, 1186, 1218, 1235, 1260, 1261, 1291, 1335, 1378, 1405, 1406, 1412, 1416, 1422, 1436, 1484, 1490, 1492, 1492, 1496, 1506, 1512, 1514, 1516, 1521, 1542, 1573, 3026, 3029, 3037, 3041, 3046, 3087, 3102, 3114, 3116, 3116, 3120, 3126, 3128, 3131, 3131, 3132, 3621, 3649
Zero-point energy: 162.2 kcal/mol
Entropy at 298.15 K (vibrations below 60 cm^-1 counted as 60): 491.8 J/(mol K)
Rotational constants (GHz): 1.255, 0.609, 0.488

29
C8H18N2S
C 0.191 -3.027 -1.107
C -0.465 -2.445 0.133
C -1.976 -2.617 0.115
N -0.099 -1.037 0.223
C -0.032 -0.338 1.372
S -0.269 -1.031 2.881
N 0.255 0.985 1.286
C 0.519 1.852 0.131
C 0.811 3.227 0.725
C -0.707 1.971 -0.777
C 1.752 1.396 -0.653
H -0.167 -2.524 -2.008
H -0.055 -4.083 -1.202
H 1.275 -2.927 -1.060
H -0.063 -2.918 1.027
H -2.413 -2.158 0.999
H -2.402 -2.152 -0.776
H -2.237 -3.675 0.108
H -0.020 -0.540 -0.645
H 0.295 1.412 2.196
H -0.041 3.582 1.305
H 1.005 3.943 -0.071
H 1.686 3.187 1.374
H -0.991 1.029 -1.242
H -0.501 2.683 -1.577
H -1.561 2.328 -0.204
H 1.980 2.128 -1.428
H 1.621 0.432 -1.139
H 2.610 1.317 0.014

**C#C[C@H]1CCCCC1=O, C8H10O**

Harmonic vibrations (cm^-1): 80, 123, 134, 214, 309, 349, 398, 454, 461, 529, 599, 649, 654, 703, 754, 822, 854, 892, 937, 958, 1013, 1041, 1086, 1110, 1140, 1160, 1240, 1264, 1279, 1313, 1330, 1353, 1371, 1384, 1395, 1477, 1492, 1496, 1509, 1781, 2169, 3032, 3038, 3042, 3048, 3084, 3089, 3094, 3100, 3127, 3462
Zero-point energy: 100.6 kcal/mol
Entropy at 298.15 K (vibrations below 60 cm^-1 counted as 60): 375.3 J/(mol K)
Rotational constants (GHz): 1.983, 1.668, 1.248

19
C8H10O
C 2.219 -1.390 1.407
C 1.187 -1.377 0.785
C -0.062 -1.331 0.024
C -1.139 -0.509 0.760
C -0.762 0.965 0.837
C -0.544 1.545 -0.556
C 0.533 0.766 -1.322
C 0.184 -0.700 -1.349
O 0.038 -1.335 -2.367
H 3.129 -1.417 1.954
H -0.412 -2.348 -0.153
H -2.078 -0.619 0.212
H -1.288 -0.929 1.754
H -1.548 1.517 1.353
H 0.150 1.074 1.428
H -0.258 2.595 -0.495
H -1.481 1.501 -1.118
H 0.641 1.115 -2.346
H 1.491 0.877 -0.807

**S[C@H]1CCC[C@H](C2CC2)O1, C8H14OS**

Harmonic vibrations (cm^-1): 70, 83, 140, 163, 222, 230, 284, 328, 372, 430, 438, 478, 521, 598, 720, 779, 825, 833, 841, 870, 907, 910, 926, 961, 987, 1012, 1050, 1061, 1076, 1090, 1106, 1133, 1143, 1181, 1202, 1220, 1226, 1242, 1284, 1297, 1318, 1356, 1375, 1378, 1393, 1396, 1457, 1475, 1479, 1488, 1503, 1522, 2709, 2996, 3030, 3038, 3042, 3087, 3092, 3102, 3114, 3144, 3150, 3165, 3231, 3244
Zero-point energy: 130.8 kcal/mol
Entropy at 298.15 K (vibrations below 60 cm^-1 counted as 60): 412.4 J/(mol K)
Rotational constants (GHz): 1.837, 0.792, 0.649

24
C8H14OS
S 2.660 1.193 -0.448
C 1.632 -0.096 -1.265
C 1.959 -1.449 -0.648
C 1.369 -1.572 0.751
C -0.116 -1.234 0.704
C -0.330 0.134 0.078
C -1.774 0.484 -0.083
C -2.166 1.928 -0.148
C -2.482 1.119 1.080
O 0.259 0.189 -1.226
H 2.295 2.175 -1.280
H 1.896 -0.081 -2.319
H 1.513 -2.209 -1.294
H 3.038 -1.603 -0.648
H 1.879 -0.885 1.431
H 1.526 -2.579 1.137
H -0.554 -1.240 1.703
H -0.648 -1.977 0.103
H 0.153 0.895 0.705
H -2.344 -0.209 -0.688
H -2.982 2.206 -0.797
H -1.369 2.654 -0.078
H -3.510 0.845 1.258
H -1.902 1.312 1.971

**S[C@H]1CCC[C@@H](C2CC2)O1, C8H14OS**

Harmonic vibrations (cm^-1): 64, 110, 125, 157, 205, 252, 272, 305, 359, 403, 442, 482, 502, 543, 749, 776, 833, 844, 870, 874, 913, 929, 948, 969, 984, 1014, 1051, 1063, 1075, 1107, 1117, 1135, 1143, 1181, 1201, 1213, 1226, 1246, 1287, 1305, 1312, 1332, 1370, 1377, 1382, 1394, 1455, 1475, 1477, 1485, 1501, 1522, 2700, 2946, 2978, 3024, 3034, 3039, 3085, 3090, 3104, 3143, 3150, 3167, 3230, 3244
Zero-point energy: 130.5 kcal/mol
Entropy at 298.15 K (vibrations below 60 cm^-1 counted as 60): 414.6 J/(mol K)
Rotational constants (GHz): 1.877, 0.716, 0.546

24
C8H14OS
S 1.847 1.966 2.405
C 0.811 0.678 1.689
C -0.586 0.627 2.285
C -1.389 -0.486 1.620
C -1.341 -0.333 0.105
C 0.098 -0.220 -0.375
C 0.202 0.033 -1.844
C 0.214 -1.144 -2.777
C 1.465 -0.338 -2.559
O 0.761 0.858 0.289
H 0.982 2.963 2.183
H 1.343 -0.256 1.919
H -1.065 1.594 2.110
H -0.516 0.478 3.362
H -0.962 -1.453 1.900
H -2.419 -0.478 1.977
H -1.819 -1.179 -0.391
H -1.872 0.573 -0.197
H 0.632 -1.154 -0.136
H -0.310 0.924 -2.181
H 0.169 -2.130 -2.337
H -0.298 -1.047 -3.722
H 1.802 0.303 -3.358
H 2.251 -0.781 -1.967